Enthalpies of homolysis (calculated, gas phase, 298.15 K, some bonds left out, machine-learned potential, ±1.9 kJ/mol)

**CCC1CCOC1=O**

{"bond": "C-C", "radicals_formed": "[CH3] + [CH2]C1CCOC1=O", "enthalpy_of_homolysis_kj_per_mol": 378.2}
{"bond": "C-C", "radicals_formed": "[CH2]C + O=C1[CH]CCO1", "enthalpy_of_homolysis_kj_per_mol": 354.2}
{"bond": "C-H", "radicals_formed": "[CH2]CC1CCOC1=O + [H]", "enthalpy_of_homolysis_kj_per_mol": 424.5}
{"bond": "C-H", "radicals_formed": "C[CH]C1CCOC1=O + [H]", "enthalpy_of_homolysis_kj_per_mol": 414.2}
{"bond": "C-H", "radicals_formed": "CC[C]1CCOC1=O + [H]", "enthalpy_of_homolysis_kj_per_mol": 384.1}
{"bond": "C-H", "radicals_formed": "CCC1[CH]COC1=O + [H]", "enthalpy_of_homolysis_kj_per_mol": 414.5}
{"bond": "C-H", "radicals_formed": "CCC1C[CH]OC1=O + [H]", "enthalpy_of_homolysis_kj_per_mol": 406.3}

**CC(=O)C1COCO1**

{"bond": "C-C", "radicals_formed": "[CH3] + O=[C]C1COCO1", "enthalpy_of_homolysis_kj_per_mol": 361.2}
{"bond": "C-C", "radicals_formed": "C[C]=O + [CH]1COCO1", "enthalpy_of_homolysis_kj_per_mol": 332.1}
{"bond": "C-H", "radicals_formed": "[CH2]C(=O)C1COCO1 + [H]", "enthalpy_of_homolysis_kj_per_mol": 400.5}
{"bond": "C-H", "radicals_formed": "CC(=O)[C]1COCO1 + [H]", "enthalpy_of_homolysis_kj_per_mol": 345.9}
{"bond": "C-H", "radicals_formed": "CC(=O)C1[CH]OCO1 + [H]", "enthalpy_of_homolysis_kj_per_mol": 397.7}
{"bond": "C-H", "radicals_formed": "CC(=O)C1CO[CH]O1 + [H]", "enthalpy_of_homolysis_kj_per_mol": 394.0}

**Fc1nnn[nH]1**

{"bond": "C-F", "radicals_formed": "[F] + [c]1nnn[nH]1", "enthalpy_of_homolysis_kj_per_mol": 538.8}
{"bond": "N-H", "radicals_formed": "FC1=NN=N[N]1 + [H]", "enthalpy_of_homolysis_kj_per_mol": 442.2}

**CCC(N)CN**

{"bond": "C-C", "radicals_formed": "[CH3] + [CH2]C(N)CN", "enthalpy_of_homolysis_kj_per_mol": 373.4}
{"bond": "C-C", "radicals_formed": "[CH2]C + N[CH]CN", "enthalpy_of_homolysis_kj_per_mol": 337.7}
{"bond": "C-N", "radicals_formed": "CC[CH]CN + [NH2]", "enthalpy_of_homolysis_kj_per_mol": 364.6}
{"bond": "C-C", "radicals_formed": "CC[CH]N + [CH2]N", "enthalpy_of_homolysis_kj_per_mol": 320.4}
{"bond": "C-N", "radicals_formed": "[CH2]C(N)CC + [NH2]", "enthalpy_of_homolysis_kj_per_mol": 362.7}
{"bond": "C-H", "radicals_formed": "[CH2]CC(N)CN + [H]", "enthalpy_of_homolysis_kj_per_mol": 421.4}
{"bond": "C-H", "radicals_formed": "C[CH]C(N)CN + [H]", "enthalpy_of_homolysis_kj_per_mol": 413.8}
{"bond": "C-H", "radicals_formed": "CC[C](N)CN + [H]", "enthalpy_of_homolysis_kj_per_mol": 379.1}
{"bond": "N-H", "radicals_formed": "CCC([NH])CN + [H]", "enthalpy_of_homolysis_kj_per_mol": 417.3}
{"bond": "C-H", "radicals_formed": "CCC(N)[CH]N + [H]", "enthalpy_of_homolysis_kj_per_mol": 379.9}
{"bond": "N-H", "radicals_formed": "CCC(N)C[NH] + [H]", "enthalpy_of_homolysis_kj_per_mol": 416.0}

**COCCON=O**

{"bond": "C-O", "radicals_formed": "[CH3] + [O]CCON=O", "enthalpy_of_homolysis_kj_per_mol": 354.3}
{"bond": "C-O", "radicals_formed": "C[O] + [CH2]CON=O", "enthalpy_of_homolysis_kj_per_mol": 360.7}
{"bond": "C-C", "radicals_formed": "[CH2]OC + [CH2]ON=O", "enthalpy_of_homolysis_kj_per_mol": 353.7}
{"bond": "C-O", "radicals_formed": "[CH2]COC + [O]N=O", "enthalpy_of_homolysis_kj_per_mol": 252.2}
{"bond": "N-O", "radicals_formed": "COCC[O] + [N]=O", "enthalpy_of_homolysis_kj_per_mol": 174.3}
{"bond": "C-H", "radicals_formed": "[CH2]OCCON=O + [H]", "enthalpy_of_homolysis_kj_per_mol": 404.8}
{"bond": "C-H", "radicals_formed": "CO[CH]CON=O + [H]", "enthalpy_of_homolysis_kj_per_mol": 394.6}

**C=CCC(C=C)NC=C**

{"bond": "C-C", "radicals_formed": "[CH]=C + [CH2]C(C=C)NC=C", "enthalpy_of_homolysis_kj_per_mol": 427.9}
{"bond": "C-C", "radicals_formed": "[CH2]C=C + C=C[CH]NC=C", "enthalpy_of_homolysis_kj_per_mol": 225.3}
{"bond": "C-C", "radicals_formed": "C=CC[CH]NC=C + [CH]=C", "enthalpy_of_homolysis_kj_per_mol": 382.7}
{"bond": "C-N", "radicals_formed": "C=C[CH]CC=C + C=C[NH]", "enthalpy_of_homolysis_kj_per_mol": 246.2}
{"bond": "C-N", "radicals_formed": "C=CCC([NH])C=C + [CH]=C", "enthalpy_of_homolysis_kj_per_mol": 422.0}
{"bond": "C-H", "radicals_formed": "[CH]=CCC(C=C)NC=C + [H]", "enthalpy_of_homolysis_kj_per_mol": 465.4}
{"bond": "C-H", "radicals_formed": "C=[C]CC(C=C)NC=C + [H]", "enthalpy_of_homolysis_kj_per_mol": 452.7}
{"bond": "C-H", "radicals_formed": "C=C[CH]C(C=C)NC=C + [H]", "enthalpy_of_homolysis_kj_per_mol": 369.3}
{"bond": "C-H", "radicals_formed": "C=CC[C](C=C)NC=C + [H]", "enthalpy_of_homolysis_kj_per_mol": 327.2}
{"bond": "C-H", "radicals_formed": "C=[C]C(CC=C)NC=C + [H]", "enthalpy_of_homolysis_kj_per_mol": 459.0}
{"bond": "C-H", "radicals_formed": "[CH]=CC(CC=C)NC=C + [H]", "enthalpy_of_homolysis_kj_per_mol": 464.8}
{"bond": "N-H", "radicals_formed": "C=CCC(C=C)[N]C=C + [H]", "enthalpy_of_homolysis_kj_per_mol": 359.8}
{"bond": "C-H", "radicals_formed": "C=[C]NC(C=C)CC=C + [H]", "enthalpy_of_homolysis_kj_per_mol": 450.6}
{"bond": "C-H", "radicals_formed": "[CH]=CNC(C=C)CC=C + [H]", "enthalpy_of_homolysis_kj_per_mol": 475.4}

**C=CC(C)C(=O)O**

{"bond": "C-C", "radicals_formed": "[CH]=C + C[CH]C(=O)O", "enthalpy_of_homolysis_kj_per_mol": 384.6}
{"bond": "C-C", "radicals_formed": "C=C[CH]C(=O)O + [CH3]", "enthalpy_of_homolysis_kj_per_mol": 294.2}
{"bond": "C-C", "radicals_formed": "C=C[CH]C + O=[C]O", "enthalpy_of_homolysis_kj_per_mol": 317.6}
{"bond": "C-O", "radicals_formed": "C=CC(C)[C]=O + [OH]", "enthalpy_of_homolysis_kj_per_mol": 455.2}
{"bond": "C-H", "radicals_formed": "[CH]=CC(C)C(=O)O + [H]", "enthalpy_of_homolysis_kj_per_mol": 465.1}
{"bond": "C-H", "radicals_formed": "C=[C]C(C)C(=O)O + [H]", "enthalpy_of_homolysis_kj_per_mol": 455.2}
{"bond": "C-H", "radicals_formed": "C=C[C](C)C(=O)O + [H]", "enthalpy_of_homolysis_kj_per_mol": 330.4}
{"bond": "C-H", "radicals_formed": "[CH2]C(C=C)C(=O)O + [H]", "enthalpy_of_homolysis_kj_per_mol": 428.7}
{"bond": "O-H", "radicals_formed": "C=CC(C)C([O])=O + [H]", "enthalpy_of_homolysis_kj_per_mol": 457.3}

**S=C(NBr)NC1CC1**

{"bond": "C-N", "radicals_formed": "S=[C]NC1CC1 + [NH]Br", "enthalpy_of_homolysis_kj_per_mol": 335.0}
{"bond": "Br-N", "radicals_formed": "[NH]C(=S)NC1CC1 + [Br]", "enthalpy_of_homolysis_kj_per_mol": 177.4}
{"bond": "C-N", "radicals_formed": "[NH]C(=S)NBr + [CH]1CC1", "enthalpy_of_homolysis_kj_per_mol": 388.0}
{"bond": "N-H", "radicals_formed": "S=C([N]Br)NC1CC1 + [H]", "enthalpy_of_homolysis_kj_per_mol": 373.5}
{"bond": "N-H", "radicals_formed": "S=C([N]C1CC1)NBr + [H]", "enthalpy_of_homolysis_kj_per_mol": 400.0}
{"bond": "C-H", "radicals_formed": "S=C(NBr)N[C]1CC1 + [H]", "enthalpy_of_homolysis_kj_per_mol": 431.2}
{"bond": "C-H", "radicals_formed": "S=C(NBr)NC1[CH]C1 + [H]", "enthalpy_of_homolysis_kj_per_mol": 456.3}